Electron affinities of radicals (calculated, gas phase, 298.15 K, from a machine-learned potential, ±0.03 eV)

radical	anion	electron affinity (eV)
CC#C[C](O)C(=O)C[SiH3]	CC#C[C-](O)C(=O)C[SiH3]	1.779
CC#CC(O)C(=O)[CH][SiH3]	CC#CC(O)C(=O)[CH-][SiH3]	2.834
[CH2]C(=O)OC1CCC(CO)C(C(C)=O)C1	[CH2-]C(=O)OC1CCC(CO)C(C(C)=O)C1	2.169
CC(=O)OC1CCC(C[O])C(C(C)=O)C1	CC(=O)OC1CCC(C[O-])C(C(C)=O)C1	2.465
CC(=O)OC1CCC(CO)[C](C(C)=O)C1	CC(=O)OC1CCC(CO)[C-](C(C)=O)C1	2.221
[CH2]C(=O)C1CC(OC(C)=O)CCC1CO	[CH2-]C(=O)C1CC(OC(C)=O)CCC1CO	2.454